Bonds broken and formed, calculated (gas phase, 298.15 K, bond dissociation enthalpies in kcal/mol, ±0.6 kcal/mol)

CS(=O)(=O)C1CC(c2ccccc2)C(=O)O1 + C (methane) → Cc1ccccc1 (toluene) + CS(=O)(=O)C1CCC(=O)O1: ΔH 3.2 kcal/mol
  broken: C-C in CS(=O)(=O)C1CC(c2ccccc2)C(=O)O1 97.3, C-H in C (methane) 104.7
  formed: C-C in Cc1ccccc1 (toluene) 103.0, C-H in CS(=O)(=O)C1CCC(=O)O1 95.8

CC(=O)C1CCN(O)CC1 + CCl (chloromethane) → CON1CCC(C(C)=O)CC1 + Cl (hydrogen chloride): ΔH 1.2 kcal/mol
  broken: O-H in CC(=O)C1CCN(O)CC1 75.2, C-Cl in CCl (chloromethane) 83.6
  formed: O-C in CON1CCC(C(C)=O)CC1 54.6, H-Cl in Cl (hydrogen chloride) 103.0